A distorted molecule, calculated positions (Å) and forces (eV/Å, ±0.009). Atoms in the order of the SMILES, hydrogens last

COCc1ccc(CC(C)=O)[nH]1:

Energy above the relaxed shape: 3.791 eV

atom x y z Fx Fy Fz
C1 0.220 -2.855 1.066 3.069 -4.320 1.616
O2 0.643 -2.955 -0.321 -2.586 0.766 2.686
C3 -0.522 -2.639 -0.980 0.053 4.719 -4.649
C4 -0.902 -0.990 -1.042 3.156 -8.148 0.321
C5 -1.986 -0.413 -0.634 -7.719 -4.829 1.018
C6 -1.768 0.857 -0.440 0.329 7.680 0.779
C7 -0.415 1.081 -0.683 0.277 0.268 -0.616
C8 0.471 2.301 -0.684 -3.228 0.802 -0.388
C9 1.431 2.091 0.375 7.520 -1.018 -3.237
C10 1.333 2.725 1.701 -3.799 -1.551 0.548
O11 2.579 1.503 -0.078 -5.235 2.145 3.000
N12 0.092 -0.144 -1.104 4.581 1.810 0.683
H13 0.081 -1.929 1.559 -0.389 1.469 -0.523
H14 1.157 -3.306 1.551 -1.394 0.626 -0.041
H15 -0.617 -3.586 1.349 0.907 1.150 -0.862
H16 -1.475 -3.112 -0.908 -0.314 -1.050 1.207
H17 -0.228 -2.721 -2.010 -0.126 -0.655 -0.840
H18 -2.992 -0.976 -0.406 2.175 1.188 -0.647
H19 -2.521 1.700 -0.278 1.261 -1.435 0.022
H20 0.898 2.439 -1.673 0.451 -0.046 0.192
H21 -0.194 3.197 -0.485 0.672 -0.924 -0.079
H22 0.302 2.268 2.114 2.050 0.976 -0.512
H23 1.157 3.810 1.734 0.426 -0.416 -0.386
H24 2.109 2.350 2.296 1.084 -0.030 0.998
H25 1.168 -0.409 -1.054 -3.222 0.823 -0.289